Heats of reaction (calculated, isolated molecules, 298.15 K, ±0.6 kcal/mol):

reaction,ΔH (kcal/mol),Gibbs energy of reaction (kcal/mol)
CSC1SCCCS1 + OO -> CSC1SCCCS1=O + O,-53.6,-51.7
CSC1SCCCS1 + ClCl -> ClCSC1SCCCS1 + Cl,-27.5,-26.1
CSC1SCCCS1 + OO -> CS(=O)C1SCCCS1 + O,-49.4,-47.7
CSC1SCCCS1 + ClCl -> CSC1SCCC(Cl)S1 + Cl,-29.4,-28.7